Computed bond dissociation enthalpies (isolated molecules, 298.15 K, some bonds left out, from a machine-learned potential, ±0.5 kcal/mol)

**Nc1cncc(S(N)(=O)=O)c1NO**

{"bond": "C-N", "radicals_formed": "[NH2] + NS(=O)(=O)c1cnc[c]c1NO", "bond_dissociation_enthalpy_kcal_per_mol": 105.0}
{"bond": "C-S", "radicals_formed": "Nc1cnc[c]c1NO + N[S](=O)=O", "bond_dissociation_enthalpy_kcal_per_mol": 86.3}
{"bond": "N-S", "radicals_formed": "Nc1cncc([S](=O)=O)c1NO + [NH2]", "bond_dissociation_enthalpy_kcal_per_mol": 78.0}
{"bond": "C-N", "radicals_formed": "Nc1[c]c(S(N)(=O)=O)cnc1 + [NH]O", "bond_dissociation_enthalpy_kcal_per_mol": 88.7}
{"bond": "N-O", "radicals_formed": "[NH]c1c(N)cncc1S(N)(=O)=O + [OH]", "bond_dissociation_enthalpy_kcal_per_mol": 47.3}
{"bond": "N-H", "radicals_formed": "[NH]c1cncc(S(N)(=O)=O)c1NO + [H]", "bond_dissociation_enthalpy_kcal_per_mol": 86.7}
{"bond": "C-H", "radicals_formed": "Nc1[c]ncc(S(N)(=O)=O)c1NO + [H]", "bond_dissociation_enthalpy_kcal_per_mol": 107.0}
{"bond": "C-H", "radicals_formed": "Nc1cn[c]c(S(N)(=O)=O)c1NO + [H]", "bond_dissociation_enthalpy_kcal_per_mol": 109.2}
{"bond": "N-H", "radicals_formed": "[NH]S(=O)(=O)c1cncc(N)c1NO + [H]", "bond_dissociation_enthalpy_kcal_per_mol": 108.8}
{"bond": "N-H", "radicals_formed": "Nc1cncc(S(N)(=O)=O)c1[N]O + [H]", "bond_dissociation_enthalpy_kcal_per_mol": 79.1}
{"bond": "O-H", "radicals_formed": "Nc1cncc(S(N)(=O)=O)c1N[O] + [H]", "bond_dissociation_enthalpy_kcal_per_mol": 72.3}

**Nc1cncnc1S**

{"bond": "C-N", "radicals_formed": "[NH2] + Sc1[c]cncn1", "bond_dissociation_enthalpy_kcal_per_mol": 106.0}
{"bond": "C-S", "radicals_formed": "Nc1[c]ncnc1 + [SH]", "bond_dissociation_enthalpy_kcal_per_mol": 84.9}
{"bond": "N-H", "radicals_formed": "[NH]c1cncnc1S + [H]", "bond_dissociation_enthalpy_kcal_per_mol": 89.5}
{"bond": "C-H", "radicals_formed": "Nc1[c]ncnc1S + [H]", "bond_dissociation_enthalpy_kcal_per_mol": 106.4}
{"bond": "C-H", "radicals_formed": "Nc1cn[c]nc1S + [H]", "bond_dissociation_enthalpy_kcal_per_mol": 110.0}
{"bond": "S-H", "radicals_formed": "Nc1cncnc1[S] + [H]", "bond_dissociation_enthalpy_kcal_per_mol": 82.1}

**Nc1cnn(C=NO)n1**

{"bond": "C-N", "radicals_formed": "[NH2] + ON=Cn1n[c]cn1", "bond_dissociation_enthalpy_kcal_per_mol": 112.7}
{"bond": "C-N", "radicals_formed": "NC1=N[N]N=C1 + [CH]=NO", "bond_dissociation_enthalpy_kcal_per_mol": 88.1}
{"bond": "N-O", "radicals_formed": "[N]=Cn1ncc(N)n1 + [OH]", "bond_dissociation_enthalpy_kcal_per_mol": 63.8}
{"bond": "N-H", "radicals_formed": "[NH]c1cnn(C=NO)n1 + [H]", "bond_dissociation_enthalpy_kcal_per_mol": 92.3}
{"bond": "C-H", "radicals_formed": "Nc1[c]nn(C=NO)n1 + [H]", "bond_dissociation_enthalpy_kcal_per_mol": 120.4}
{"bond": "C-H", "radicals_formed": "Nc1cnn([C]=NO)n1 + [H]", "bond_dissociation_enthalpy_kcal_per_mol": 110.0}
{"bond": "O-H", "radicals_formed": "Nc1cnn(C=N[O])n1 + [H]", "bond_dissociation_enthalpy_kcal_per_mol": 86.5}

**Nc1cnnc(OC(F)(F)F)c1**

{"bond": "C-N", "radicals_formed": "[NH2] + FC(F)(F)Oc1c[c]cnn1", "bond_dissociation_enthalpy_kcal_per_mol": 107.1}
{"bond": "C-O", "radicals_formed": "Nc1c[c]nnc1 + [O]C(F)(F)F", "bond_dissociation_enthalpy_kcal_per_mol": 109.4}
{"bond": "C-O", "radicals_formed": "Nc1cnnc([O])c1 + F[C](F)F", "bond_dissociation_enthalpy_kcal_per_mol": 89.0}
{"bond": "C-F", "radicals_formed": "Nc1cnnc(O[C](F)F)c1 + [F]", "bond_dissociation_enthalpy_kcal_per_mol": 126.3}
{"bond": "N-H", "radicals_formed": "[NH]c1cnnc(OC(F)(F)F)c1 + [H]", "bond_dissociation_enthalpy_kcal_per_mol": 97.8}
{"bond": "C-H", "radicals_formed": "Nc1[c]nnc(OC(F)(F)F)c1 + [H]", "bond_dissociation_enthalpy_kcal_per_mol": 108.6}
{"bond": "C-H", "radicals_formed": "Nc1[c]c(OC(F)(F)F)nnc1 + [H]", "bond_dissociation_enthalpy_kcal_per_mol": 114.2}

**Nc1cnncc1NC(=O)NC1Cc2onnc2C1B(O)O**

{"bond": "C-N", "radicals_formed": "[NH2] + O=C(Nc1[c]cnnc1)NC1Cc2onnc2C1B(O)O", "bond_dissociation_enthalpy_kcal_per_mol": 108.5}
{"bond": "C-N", "radicals_formed": "Nc1[c]cnnc1 + [NH]C(=O)NC1Cc2onnc2C1B(O)O", "bond_dissociation_enthalpy_kcal_per_mol": 104.0}
{"bond": "C-N", "radicals_formed": "[NH]c1cnncc1N + O=[C]NC1Cc2onnc2C1B(O)O", "bond_dissociation_enthalpy_kcal_per_mol": 78.1}
{"bond": "C-N", "radicals_formed": "Nc1cnncc1N[C]=O + [NH]C1Cc2onnc2C1B(O)O", "bond_dissociation_enthalpy_kcal_per_mol": 94.2}
{"bond": "C-N", "radicals_formed": "[NH]C(=O)Nc1cnncc1N + OB(O)C1[CH]Cc2onnc21", "bond_dissociation_enthalpy_kcal_per_mol": 87.2}
{"bond": "B-O", "radicals_formed": "Nc1cnncc1NC(=O)NC1Cc2onnc2C1[B]O + [OH]", "bond_dissociation_enthalpy_kcal_per_mol": 148.7}
{"bond": "N-H", "radicals_formed": "[NH]c1cnncc1NC(=O)NC1Cc2onnc2C1B(O)O + [H]", "bond_dissociation_enthalpy_kcal_per_mol": 93.0}
{"bond": "C-H", "radicals_formed": "Nc1[c]nncc1NC(=O)NC1Cc2onnc2C1B(O)O + [H]", "bond_dissociation_enthalpy_kcal_per_mol": 108.2}
{"bond": "C-H", "radicals_formed": "Nc1cnn[c]c1NC(=O)NC1Cc2onnc2C1B(O)O + [H]", "bond_dissociation_enthalpy_kcal_per_mol": 108.1}
{"bond": "N-H", "radicals_formed": "Nc1cnncc1[N]C(=O)NC1Cc2onnc2C1B(O)O + [H]", "bond_dissociation_enthalpy_kcal_per_mol": 89.0}
{"bond": "N-H", "radicals_formed": "Nc1cnncc1NC(=O)[N]C1Cc2onnc2C1B(O)O + [H]", "bond_dissociation_enthalpy_kcal_per_mol": 101.3}
{"bond": "C-H", "radicals_formed": "Nc1cnncc1NC(=O)N[C]1Cc2onnc2C1B(O)O + [H]", "bond_dissociation_enthalpy_kcal_per_mol": 93.8}
{"bond": "C-H", "radicals_formed": "Nc1cnncc1NC(=O)NC1[CH]c2onnc2C1B(O)O + [H]", "bond_dissociation_enthalpy_kcal_per_mol": 86.4}
{"bond": "O-H", "radicals_formed": "Nc1cnncc1NC(=O)NC1Cc2onnc2C1B([O])O + [H]", "bond_dissociation_enthalpy_kcal_per_mol": 113.0}

**Nc1cnncn1**

{"bond": "C-N", "radicals_formed": "[NH2] + [c]1cnncn1", "bond_dissociation_enthalpy_kcal_per_mol": 106.9}
{"bond": "N-H", "radicals_formed": "[NH]c1cnncn1 + [H]", "bond_dissociation_enthalpy_kcal_per_mol": 101.2}
{"bond": "C-H", "radicals_formed": "Nc1[c]nncn1 + [H]", "bond_dissociation_enthalpy_kcal_per_mol": 106.4}
{"bond": "C-H", "radicals_formed": "Nc1cnn[c]n1 + [H]", "bond_dissociation_enthalpy_kcal_per_mol": 109.5}

**Nc1cnnn1CCO**

{"bond": "C-N", "radicals_formed": "[NH2] + OCCn1[c]cnn1", "bond_dissociation_enthalpy_kcal_per_mol": 111.6}
{"bond": "C-N", "radicals_formed": "NC1=CN=N[N]1 + [CH2]CO", "bond_dissociation_enthalpy_kcal_per_mol": 80.7}
{"bond": "C-C", "radicals_formed": "[CH2]n1nncc1N + [CH2]O", "bond_dissociation_enthalpy_kcal_per_mol": 84.9}
{"bond": "C-O", "radicals_formed": "[CH2]Cn1nncc1N + [OH]", "bond_dissociation_enthalpy_kcal_per_mol": 97.5}
{"bond": "N-H", "radicals_formed": "[NH]c1cnnn1CCO + [H]", "bond_dissociation_enthalpy_kcal_per_mol": 89.0}
{"bond": "C-H", "radicals_formed": "Nc1[c]nnn1CCO + [H]", "bond_dissociation_enthalpy_kcal_per_mol": 119.3}
{"bond": "C-H", "radicals_formed": "Nc1cnnn1[CH]CO + [H]", "bond_dissociation_enthalpy_kcal_per_mol": 97.6}
{"bond": "C-H", "radicals_formed": "Nc1cnnn1C[CH]O + [H]", "bond_dissociation_enthalpy_kcal_per_mol": 95.5}
{"bond": "O-H", "radicals_formed": "Nc1cnnn1CC[O] + [H]", "bond_dissociation_enthalpy_kcal_per_mol": 106.3}